Reaction enthalpies from bond strengths (computed, isolated molecules, 298.15 K, bond dissociation enthalpies in kcal/mol, machine-learned potential, ±0.5 kcal/mol)

OCc1cncc(O)c1 + OO → Oc1cncc(C(O)O)c1 + O: ΔH -72.4 kcal/mol
  broken: C-H in OCc1cncc(O)c1 82.7, O-O in OO 50.1
  formed: C-O in Oc1cncc(C(O)O)c1 86.6, H-O in O 118.6